## Computed conformers (isolated molecules, atoms numbered as in the SMILES, hydrogens last, ±0.1 kcal/mol)

### O=C(O)CC(=O)/C=C(\O)CF

conformer,shape,relative energy (kcal/mol)
1,O1-C2-O3-H12 180°; O1-C2-C4-C5 180°; C2-C4-C5-O6 1°; C4-C5-C7-C8 180°; C7-C8-O9-H16 0°; hydrogen bond O3-H···O6 1.72 Å; hydrogen bond O9-H···O6 1.70 Å,0.00
2,O1-C2-O3-H12 1°; O1-C2-C4-C5 0°; C2-C4-C5-O6 -108°; C4-C5-C7-C8 180°; C7-C8-O9-H16 0°; hydrogen bond O9-H···O6 1.67 Å,0.37
3,O1-C2-O3-H12 0°; O1-C2-C4-C5 5°; C2-C4-C5-O6 101°; C4-C5-C7-C8 178°; C7-C8-O9-H16 0°; hydrogen bond O9-H···O6 1.66 Å,0.39
4,O1-C2-O3-H12 -1°; O1-C2-C4-C5 133°; C2-C4-C5-O6 -82°; C4-C5-C7-C8 -180°; C7-C8-O9-H16 0°; hydrogen bond O9-H···O6 1.66 Å,0.91
5,O1-C2-O3-H12 0°; O1-C2-C4-C5 -5°; C2-C4-C5-O6 -124°; C4-C5-C7-C8 178°; C7-C8-O9-H16 0°; hydrogen bond O9-H···O6 1.69 Å,2.36

18
O=C(O)CC(=O)/C=C(\O)CF conformer 1, 0.00 kcal/mol
O 3.0284 0.1609 2.9920
C 1.9922 0.4882 2.4845
O 1.1958 1.4083 3.0238
C 1.5514 -0.1585 1.1748
C 0.2465 0.2405 0.5328
O -0.4888 1.1084 1.0400
C -0.1102 -0.4255 -0.6902
C -1.2726 -0.1229 -1.3221
O -2.1464 0.7732 -0.8961
C -1.7241 -0.7692 -2.5926
F -0.8109 -1.7011 -3.0205
H 0.4142 1.5184 2.4470
H 2.3525 0.0067 0.4522
H 1.5363 -1.2369 1.3406
H 0.5392 -1.1726 -1.1146
H -1.7779 1.1494 -0.0626
H -1.8430 -0.0074 -3.3627
H -2.6828 -1.2599 -2.4262

18
O=C(O)CC(=O)/C=C(\O)CF conformer 2, 0.37 kcal/mol
O -1.8716 -0.4264 -1.7397
C -1.1060 -1.3376 -1.8966
O -1.4336 -2.4749 -2.5395
C 0.3247 -1.3833 -1.4246
C 0.7223 -0.1179 -0.7026
O 1.4961 0.6716 -1.2554
C 0.1921 0.1127 0.6180
C 0.5327 1.2401 1.2882
O 1.3435 2.1718 0.8099
C 0.0374 1.5876 2.6550
F -0.7720 0.5947 3.1542
H -2.3515 -2.3740 -2.8221
H 0.4364 -2.2503 -0.7720
H 0.9723 -1.5239 -2.2876
H -0.4869 -0.5882 1.0730
H 1.6090 1.8588 -0.0928
H -0.5309 2.5164 2.6090
H 0.8858 1.7225 3.3254

18
O=C(O)CC(=O)/C=C(\O)CF conformer 3, 0.39 kcal/mol
O -0.0346 -1.8490 1.8288
C -0.8942 -1.0848 2.1727
O -1.4385 -1.0915 3.4046
C -1.5068 -0.0030 1.3197
C -0.9799 -0.0593 -0.0947
O -1.6747 -0.5842 -0.9718
C 0.3196 0.5013 -0.3663
C 0.8289 0.4308 -1.6204
O 0.1995 -0.1207 -2.6462
C 2.1725 0.9556 -2.0129
F 2.7774 1.5997 -0.9594
H -1.0052 -1.8058 3.8894
H -1.2837 0.9576 1.7855
H -2.5866 -0.1352 1.3093
H 0.9047 0.9507 0.4179
H -0.6661 -0.4459 -2.2867
H 2.8062 0.1275 -2.3297
H 2.0614 1.6561 -2.8399

18
O=C(O)CC(=O)/C=C(\O)CF conformer 4, 0.91 kcal/mol
O 1.9646 2.1993 -2.6659
C 1.1459 1.6255 -2.0041
O 0.1351 2.2543 -1.3704
C 1.0838 0.1323 -1.7927
C 0.8962 -0.2218 -0.3309
O 1.8888 -0.2299 0.4067
C -0.4259 -0.5334 0.1498
C -0.6037 -0.8464 1.4578
O 0.3735 -0.8895 2.3485
C -1.9257 -1.1842 2.0686
F -2.9266 -1.1517 1.1271
H 0.2368 3.1958 -1.5593
H 0.2530 -0.2502 -2.3855
H 2.0174 -0.2911 -2.1487
H -1.2761 -0.5110 -0.5099
H 1.1997 -0.6500 1.8522
H -2.1565 -0.4651 2.8542
H -1.8802 -2.1828 2.5025

### C(=C/c1ccco1)/Oc1ccccc1

conformer,shape,relative energy (kcal/mol)
1,C1-C2-C3-C4 0°; C2-C1-O8-C9 159°; C1-O8-C9-C10 -31°,0.00
2,C1-C2-C3-C4 -3°; C2-C1-O8-C9 -155°; C1-O8-C9-C10 32°,0.00
3,C1-C2-C3-C4 -1°; C2-C1-O8-C9 -161°; C1-O8-C9-C10 34°,0.01
4,C1-C2-C3-C4 180°; C2-C1-O8-C9 157°; C1-O8-C9-C10 -30°,1.92